Calculated conformers of N#C[C@@H]1CC[C@@H](CCO)C1 (isolated molecules, atoms numbered as in the SMILES, hydrogens last, machine-learned potential, ±0.4 kJ/mol)

{"conformer": "1", "shape": "C5-C6-C7-C8 -180°; C6-C7-C8-O9 60°; C7-C8-O9-H21 179°", "energy_above_the_lowest_kj_per_mol": 0.0}
{"conformer": "2", "shape": "C5-C6-C7-C8 -62°; C6-C7-C8-O9 -60°; C7-C8-O9-H21 -178°", "energy_above_the_lowest_kj_per_mol": 0.9}
{"conformer": "3", "shape": "C5-C6-C7-C8 -64°; C6-C7-C8-O9 -178°; C7-C8-O9-H21 -180°", "energy_above_the_lowest_kj_per_mol": 2.2}
{"conformer": "4", "shape": "C5-C6-C7-C8 -178°; C6-C7-C8-O9 179°; C7-C8-O9-H21 180°", "energy_above_the_lowest_kj_per_mol": 2.4}
{"conformer": "5", "shape": "C5-C6-C7-C8 -65°; C6-C7-C8-O9 -178°; C7-C8-O9-H21 -180°", "energy_above_the_lowest_kj_per_mol": 2.7}